Electron affinities of radicals (computed, gas phase, 298.15 K, from a machine-learned potential, ±1.8 kJ/mol)

{"radical": "C=C(O)[CH]C(=O)O", "anion": "C=C(O)[CH-]C(=O)O", "electron_affinity_kj_per_mol": 201}
{"radical": "C=C(O)CC([O])=O", "anion": "C=C(O)CC(=O)[O-]", "electron_affinity_kj_per_mol": 405}
{"radical": "C=C([O])CC(=O)OC", "anion": "C=C([O-])CC(=O)OC", "electron_affinity_kj_per_mol": 202}
{"radical": "C=C(O)[CH]C(=O)OC", "anion": "C=C(O)[CH-]C(=O)OC", "electron_affinity_kj_per_mol": 205}
{"radical": "C=C([O])CC(C)=O", "anion": "C=C([O-])CC(C)=O", "electron_affinity_kj_per_mol": 217}
{"radical": "C=C(O)[CH]C(C)=O", "anion": "C=C(O)[CH-]C(C)=O", "electron_affinity_kj_per_mol": 208}
{"radical": "[CH2]C(=O)CC(=C)O", "anion": "C=C(O)CC([CH2-])=O", "electron_affinity_kj_per_mol": 254}
{"radical": "C=C([O])CC1CC1", "anion": "C=C([O-])CC1CC1", "electron_affinity_kj_per_mol": 182}
{"radical": "C=C([O])CC1CCC1", "anion": "C=C([O-])CC1CCC1", "electron_affinity_kj_per_mol": 183}
{"radical": "C=C([O])CC1CO1", "anion": "C=C([O-])CC1CO1", "electron_affinity_kj_per_mol": 199}